# Computed conformers (gas phase, atoms numbered as in the SMILES, hydrogens last, ±0.1 kcal/mol)

## FC(F)[C@H](Br)Cc1ccc(Cl)cc1

{"conformer": "1", "shape": "F1-C2-C4-Br5 72°; C2-C4-C6-C7 -169°; C4-C6-C7-C8 -100°", "energy_above_the_lowest_kcal_per_mol": 0.00}
{"conformer": "2", "shape": "F1-C2-C4-Br5 179°; C2-C4-C6-C7 55°; C4-C6-C7-C8 -88°", "energy_above_the_lowest_kcal_per_mol": 0.22}
{"conformer": "3", "shape": "F1-C2-C4-Br5 -57°; C2-C4-C6-C7 -61°; C4-C6-C7-C8 -75°", "energy_above_the_lowest_kcal_per_mol": 0.82}
{"conformer": "4", "shape": "F1-C2-C4-Br5 -57°; C2-C4-C6-C7 -170°; C4-C6-C7-C8 -101°", "energy_above_the_lowest_kcal_per_mol": 1.56}
{"conformer": "5", "shape": "F1-C2-C4-Br5 178°; C2-C4-C6-C7 -77°; C4-C6-C7-C8 110°", "energy_above_the_lowest_kcal_per_mol": 2.23}

## FC(F)[C@H](Br)Cc1ccco1

{"conformer": "1", "shape": "F1-C2-C4-Br5 -171°; C2-C4-C6-C7 -175°; C4-C6-C7-C8 -119°", "energy_above_the_lowest_kcal_per_mol": 0.00}
{"conformer": "2", "shape": "F1-C2-C4-Br5 -65°; C2-C4-C6-C7 -177°; C4-C6-C7-C8 -120°", "energy_above_the_lowest_kcal_per_mol": 0.59}
{"conformer": "3", "shape": "F1-C2-C4-Br5 -65°; C2-C4-C6-C7 63°; C4-C6-C7-C8 111°", "energy_above_the_lowest_kcal_per_mol": 0.65}
{"conformer": "4", "shape": "F1-C2-C4-Br5 62°; C2-C4-C6-C7 -59°; C4-C6-C7-C8 116°", "energy_above_the_lowest_kcal_per_mol": 0.68}
{"conformer": "5", "shape": "F1-C2-C4-Br5 176°; C2-C4-C6-C7 56°; C4-C6-C7-C8 -86°", "energy_above_the_lowest_kcal_per_mol": 1.19}

## FC(F)C[C@H](Br)C(F)(F)F

{"conformer": "1", "shape": "F1-C2-C4-C5 -177°; C2-C4-C5-Br6 -66°; C4-C5-C7-F8 -62°", "energy_above_the_lowest_kcal_per_mol": 0.00}
{"conformer": "2", "shape": "F1-C2-C4-C5 55°; C2-C4-C5-Br6 -168°; C4-C5-C7-F8 55°", "energy_above_the_lowest_kcal_per_mol": 1.49}
{"conformer": "3", "shape": "F1-C2-C4-C5 60°; C2-C4-C5-Br6 -85°; C4-C5-C7-F8 179°", "energy_above_the_lowest_kcal_per_mol": 2.28}
{"conformer": "4", "shape": "F1-C2-C4-C5 83°; C2-C4-C5-Br6 65°; C4-C5-C7-F8 -51°", "energy_above_the_lowest_kcal_per_mol": 2.91}
{"conformer": "5", "shape": "F1-C2-C4-C5 156°; C2-C4-C5-Br6 -176°; C4-C5-C7-F8 173°", "energy_above_the_lowest_kcal_per_mol": 3.92}

## FC(F)C[C@H](Br)Oc1ccccc1

{"conformer": "1", "shape": "F1-C2-C4-C5 60°; C2-C4-C5-Br6 -177°; C4-C5-O7-C8 -163°; C5-O7-C8-C9 -7°", "energy_above_the_lowest_kcal_per_mol": 0.00}
{"conformer": "2", "shape": "F1-C2-C4-C5 -175°; C2-C4-C5-Br6 -64°; C4-C5-O7-C8 -164°; C5-O7-C8-C9 176°", "energy_above_the_lowest_kcal_per_mol": 0.25}
{"conformer": "3", "shape": "F1-C2-C4-C5 58°; C2-C4-C5-Br6 -179°; C4-C5-O7-C8 -163°; C5-O7-C8-C9 67°", "energy_above_the_lowest_kcal_per_mol": 0.53}
{"conformer": "4", "shape": "F1-C2-C4-C5 -68°; C2-C4-C5-Br6 -169°; C4-C5-O7-C8 -161°; C5-O7-C8-C9 170°", "energy_above_the_lowest_kcal_per_mol": 2.02}
{"conformer": "5", "shape": "F1-C2-C4-C5 -65°; C2-C4-C5-Br6 -165°; C4-C5-O7-C8 -160°; C5-O7-C8-C9 -110°", "energy_above_the_lowest_kcal_per_mol": 2.71}

## FC[C@H](Br)C(F)F

{"conformer": "1", "shape": "F1-C2-C3-Br4 -176°; C2-C3-C5-F6 -179°", "energy_above_the_lowest_kcal_per_mol": 0.00}
{"conformer": "2", "shape": "F1-C2-C3-Br4 -172°; C2-C3-C5-F6 47°", "energy_above_the_lowest_kcal_per_mol": 1.29}
{"conformer": "3", "shape": "F1-C2-C3-Br4 -64°; C2-C3-C5-F6 -54°", "energy_above_the_lowest_kcal_per_mol": 1.31}
{"conformer": "4", "shape": "F1-C2-C3-Br4 -68°; C2-C3-C5-F6 60°", "energy_above_the_lowest_kcal_per_mol": 2.26}
{"conformer": "5", "shape": "F1-C2-C3-Br4 56°; C2-C3-C5-F6 -61°", "energy_above_the_lowest_kcal_per_mol": 2.31}

## FC[C@H](Br)C1CC1

{"conformer": "1", "shape": "F1-C2-C3-Br4 -175°; C2-C3-C5-C6 -90°", "energy_above_the_lowest_kcal_per_mol": 0.00}
{"conformer": "2", "shape": "F1-C2-C3-Br4 69°; C2-C3-C5-C6 -86°", "energy_above_the_lowest_kcal_per_mol": 0.90}
{"conformer": "3", "shape": "F1-C2-C3-Br4 -166°; C2-C3-C5-C6 44°", "energy_above_the_lowest_kcal_per_mol": 1.70}
{"conformer": "4", "shape": "F1-C2-C3-Br4 -64°; C2-C3-C5-C6 80°", "energy_above_the_lowest_kcal_per_mol": 1.82}
{"conformer": "5", "shape": "F1-C2-C3-Br4 68°; C2-C3-C5-C6 55°", "energy_above_the_lowest_kcal_per_mol": 2.85}